## Calculated acidities (gas phase, 298.15 K, machine-learned potential, ±0.02 eV)

### CC(=O)Nc1cc(C(C)(C)C)[nH]n1

ion formed: atom | deprotonation enthalpy (eV)
CC(=O)Nc1cc(C(C)(C)C)[n-]n1: N | 14.972
CC(=O)[N-]c1cc(C(C)(C)C)[nH]n1: N | 15.370
[CH2-]C(=O)Nc1cc(C(C)(C)C)[nH]n1: C | 16.135

### [O-][O+]=CCCl

[O-][O+]=C[CH-]Cl: C | 14.352

### Nc1ccc2nc(Cl)[nH]c2c1

Nc1ccc2nc(Cl)[n-]c2c1: N | 14.493
[NH-]c1ccc2nc(Cl)[nH]c2c1: N | 15.677

### C=C(C)C(C=O)CN

C=C(C)[C-](C=O)CN: C | 15.045
C=C(C)C(C=O)C[NH-]: N | 16.681